Conformers (computed, isolated molecules, atoms numbered as in the SMILES, hydrogens last, ±0.4 kJ/mol)

CO[C@H]1C[C@H]2NCN[C@@](NN)(C(F)(F)F)[C@@H]2N1

conformer: shape | energy above the lowest (kJ/mol)
1: C1-O2-C3-C4 171°; N8-C9-N10-N11 30°; C9-N10-N11-H30 -20°; N8-C9-C12-F13 170°; C4 on C5 equatorial; N10 on C9 axial; C12 on C9 equatorial; N17 on C16 equatorial; hydrogen bond N11-H···N8 2.21 Å | 0.0
2: C1-O2-C3-C4 75°; N8-C9-N10-N11 30°; C9-N10-N11-H30 95°; N8-C9-C12-F13 170°; C4 on C5 equatorial; N10 on C9 axial; C12 on C9 equatorial; N17 on C16 equatorial; hydrogen bond N11-H···N8 2.21 Å | 1.7
3: C1-O2-C3-C4 171°; N8-C9-N10-N11 172°; C9-N10-N11-H30 -47°; N8-C9-C12-F13 167°; C4 on C5 equatorial; N10 on C9 axial; C12 on C9 equatorial; N17 on C16 equatorial | 3.9
4: C1-O2-C3-C4 176°; N8-C9-N10-N11 -172°; C9-N10-N11-H30 -85°; N8-C9-C12-F13 -173°; C4 on C5 equatorial; N10 on C9 axial; C12 on C9 equatorial; N17 on C16 equatorial | 4.5

CO[C@H]1C[C@H]2O[C@@](Br)(OC(F)(F)F)[C@H]2[C@](NN)(C(=O)O)[C@H]1N

1: C1-O2-C3-C4 156°; O6-C7-O9-C10 -39°; C7-O9-C10-F11 84°; C14-C15-N16-N17 -39°; C15-N16-N17-H32 -75°; hydrogen bond N16-H···N22 2.19 Å | 0.0
2: C1-O2-C3-C4 70°; O6-C7-O9-C10 -167°; C7-O9-C10-F11 -147°; C14-C15-N16-N17 176°; C15-N16-N17-H32 -83° | 22.8
3: C1-O2-C3-C4 158°; O6-C7-O9-C10 -166°; C7-O9-C10-F11 -26°; C14-C15-N16-N17 175°; C15-N16-N17-H32 -83° | 23.3
4: C1-O2-C3-C4 164°; O6-C7-O9-C10 -42°; C7-O9-C10-F11 -38°; C14-C15-N16-N17 -172°; C15-N16-N17-H32 -90°; hydrogen bond N22-H···O9 2.19 Å | 25.6
5: C1-O2-C3-C4 -32°; O6-C7-O9-C10 -38°; C7-O9-C10-F11 -43°; C14-C15-N16-N17 -60°; C15-N16-N17-H32 80° | 35.0

CO[C@H]1C[C@H]2O[C@@](Br)(OC(F)(F)F)[C@H]2[C@@](NN)(C(=O)O)[C@@H]1N

1: C1-O2-C3-C4 80°; O6-C7-O9-C10 -71°; C7-O9-C10-F11 -91°; C14-C15-N16-N17 72°; C15-N16-N17-H32 104°; hydrogen bond N16-H···N22 2.15 Å | 0.0
2: C1-O2-C3-C4 75°; O6-C7-O9-C10 -40°; C7-O9-C10-F11 -40°; C14-C15-N16-N17 70°; C15-N16-N17-H32 -25°; hydrogen bond O20-H···N22 1.67 Å | 2.7
3: C1-O2-C3-C4 73°; O6-C7-O9-C10 -42°; C7-O9-C10-F11 -36°; C14-C15-N16-N17 74°; C15-N16-N17-H32 -92°; hydrogen bond O20-H···N22 1.73 Å | 20.3
4: C1-O2-C3-C4 -58°; O6-C7-O9-C10 -70°; C7-O9-C10-F11 28°; C14-C15-N16-N17 -175°; C15-N16-N17-H32 -80° | 21.4
5: C1-O2-C3-C4 -74°; O6-C7-O9-C10 -37°; C7-O9-C10-F11 81°; C14-C15-N16-N17 -37°; C15-N16-N17-H32 -35°; hydrogen bond N16-H···N22 2.28 Å; hydrogen bond N22-H···O19 2.18 Å | 25.4